**Computed geometry (gas phase, Å, at the energy minimum)**

C(=N/[C@H]1C[C@@H]2CCO[C@H]2CCCN1)/c1cccnc1, C15H21N3O

40
C(=N/[C@H]1C[C@@H]2CCO[C@H]2CCCN1)/c1cccnc1 C15H21N3O
H 0.2177 2.4808 -0.8552
H 1.1975 2.7009 4.2679
C -1.1594 -1.1465 -2.4946
H -0.7459 0.6906 -3.5029
O -2.3694 -1.3966 -3.2012
C -2.7805 -1.5713 -0.8699
C -3.3845 -1.7641 -2.2618
H 3.0894 1.6721 5.5369
C -0.5491 -0.6224 -0.0505
C -1.6172 -0.6185 -1.1375
H 1.3472 2.0253 -2.7396
H -1.0100 -0.8648 0.9094
H -0.6388 -2.1041 -2.3204
H -1.9956 0.3949 -1.2755
N 0.2225 1.5031 -1.1077
H -4.2440 -1.1141 -2.4276
C 2.5818 1.1288 4.7537
H -3.6903 -2.7958 -2.4422
H 1.2175 0.5265 0.4717
H 1.3707 -0.9444 -2.1118
H 0.1767 -1.4152 -0.2522
H -0.2047 -0.7634 -4.3321
C -0.1944 1.6114 2.2934
C 1.3208 1.2124 -2.0127
N 2.3665 -0.9059 3.4992
N -0.5436 1.5383 1.0709
C 2.9639 -0.1702 4.4387
H 0.8916 -0.9728 2.0822
H 2.2950 1.1984 -1.5012
C 1.3698 -0.3400 2.8162
H -0.7853 2.2907 2.9077
H 3.7770 -0.6476 4.9696
C 1.5350 1.6964 4.0465
C -0.2671 -0.2787 -3.3573
H 1.8860 -0.1295 -3.5593
C 0.9191 0.9663 3.0291
C 1.1365 -0.1018 -2.7671
C 0.1925 0.7232 0.1203
H -3.4952 -1.1737 -0.1513
H -2.3998 -2.5186 -0.4818

Rotational constants (GHz): 0.778, 0.186, 0.174

C(=N/[C@H]1C[C@@H]2CCO[C@@H]2CCCN1)/c1cccnc1, C15H21N3O

40
C(=N/[C@H]1C[C@@H]2CCO[C@@H]2CCCN1)/c1cccnc1 C15H21N3O
H 3.0524 -1.8348 3.3363
H 1.0191 1.4404 0.9993
H 3.5097 0.5645 1.5108
H -0.4421 -1.6791 -2.6074
H -0.6518 0.9678 -0.7326
H 1.5708 -2.6865 0.8484
N -0.4424 -1.1410 -0.5811
C 1.6707 -0.5730 1.3406
C 0.2541 -1.2907 -1.8614
C -3.0346 1.1456 -1.3104
O 3.4965 -2.1111 1.3266
C 1.0589 0.4966 0.4501
C 2.8617 -0.0472 2.1428
H -4.7914 3.4483 -2.7696
C 3.5676 -1.3331 2.5082
C 2.5682 -1.8095 -0.8291
H -3.7736 3.0500 1.3741
H 1.0753 -3.2146 -1.4521
H -1.4091 -1.4211 -0.6566
C 2.2455 -1.8474 0.6605
C 1.4428 -2.2347 -1.7668
N -1.2305 0.2086 1.1609
C -3.7321 2.7110 0.3470
C -3.0182 1.5574 0.0256
C -2.3492 0.8168 1.1244
H 4.6182 -1.2171 2.7662
H 0.5833 -0.3124 -2.2294
H 1.6859 0.6803 -0.4243
H 0.9000 -0.8936 2.0426
H 2.5517 0.5443 3.0033
C -0.3627 0.1901 -0.0079
H -4.9247 4.3197 -0.4465
C -4.3025 2.9262 -1.9577
H 1.8563 -2.3589 -2.7711
H -2.9072 0.8297 2.0609
H 3.3929 -2.5115 -0.9593
N -3.6582 1.8038 -2.2873
H -2.5385 0.2302 -1.6068
C -4.3737 3.4156 -0.6591
H 2.9611 -0.8294 -1.1122

Rotational constants (GHz): 0.898, 0.182, 0.160